**Acidities (computed, isolated molecules, 298.15 K, ±0.5 kcal/mol)**

C#CCC=CCOC

| ion formed | atom | deprotonation enthalpy (kcal/mol) |
| --- | --- | --- |
| [C-]#CCC=CCOC | C | 377.2 |

CN=NC[N+](=O)[O-]

| ion formed | atom | deprotonation enthalpy (kcal/mol) |
| --- | --- | --- |
| CN=N[CH-][N+](=O)[O-] | C | 336.0 |

Sc1nc(C2CC2)co1

| ion formed | atom | deprotonation enthalpy (kcal/mol) |
| --- | --- | --- |
| [S-]c1nc(C2CC2)co1 | S | 331.0 |

ONc1nccs1

| ion formed | atom | deprotonation enthalpy (kcal/mol) |
| --- | --- | --- |
| O[N-]c1nccs1 | N | 343.5 |
| [O-]Nc1nccs1 | O | 351.5 |

CC(CCS(C)(=O)=O)OS(=O)(=O)O

| ion formed | atom | deprotonation enthalpy (kcal/mol) |
| --- | --- | --- |
| CC(CCS(C)(=O)=O)OS(=O)(=O)[O-] | O | 305.9 |
| CC(C[CH-]S(C)(=O)=O)OS(=O)(=O)O | C | 348.5 |

CN(C)c1ccccc1S(C)(=O)=O

| ion formed | atom | deprotonation enthalpy (kcal/mol) |
| --- | --- | --- |
| [CH2-]S(=O)(=O)c1ccccc1N(C)C | C | 365.8 |

CC1CCC(N)C(S)O1

| ion formed | atom | deprotonation enthalpy (kcal/mol) |
| --- | --- | --- |
| CC1CCC(N)C([S-])O1 | S | 343.2 |

CSCC=NCC(C)=O

| ion formed | atom | deprotonation enthalpy (kcal/mol) |
| --- | --- | --- |
| CSCC=N[CH-]C(C)=O | C | 347.7 |
| [CH2-]C(=O)CN=CCSC | C | 357.6 |